**Calculated conformers (isolated molecules, atoms numbered as in the SMILES, hydrogens last, machine-learned potential, ±0.4 kJ/mol)**

O=P(O)(O)OCBr:

conformer,shape,ΔE (kJ/mol)
1,O1-P2-O3-H8 -67°; O1-P2-O4-H9 16°; O1-P2-O5-C6 33°; P2-O5-C6-Br7 75°,0.0
2,O1-P2-O3-H8 68°; O1-P2-O4-H9 -12°; O1-P2-O5-C6 -174°; P2-O5-C6-Br7 93°,9.0
3,O1-P2-O3-H8 4°; O1-P2-O4-H9 167°; O1-P2-O5-C6 154°; P2-O5-C6-Br7 72°,9.2

O=P(O)(O)OCC1CC1:

conformer,shape,ΔE (kJ/mol)
1,O1-P2-O3-H10 -56°; O1-P2-O4-H11 -25°; O1-P2-O5-C6 26°; P2-O5-C6-C7 79°; O5-C6-C7-C8 -157°,0.0
2,O1-P2-O3-H10 -26°; O1-P2-O4-H11 -25°; O1-P2-O5-C6 -51°; P2-O5-C6-C7 171°; O5-C6-C7-C8 -83°,0.5
3,O1-P2-O3-H10 28°; O1-P2-O4-H11 30°; O1-P2-O5-C6 46°; P2-O5-C6-C7 -88°; O5-C6-C7-C8 -80°,0.9
4,O1-P2-O3-H10 39°; O1-P2-O4-H11 -168°; O1-P2-O5-C6 -32°; P2-O5-C6-C7 -75°; O5-C6-C7-C8 157°,3.1
5,O1-P2-O3-H10 -20°; O1-P2-O4-H11 -39°; O1-P2-O5-C6 -180°; P2-O5-C6-C7 -171°; O5-C6-C7-C8 -150°,4.8

O=P(O)(O)OCc1ccc(C(F)(F)F)cc1:

conformer,shape,ΔE (kJ/mol)
1,O1-P2-O3-H17 -29°; O1-P2-O4-H18 -30°; O1-P2-O5-C6 -51°; P2-O5-C6-C7 110°; O5-C6-C7-C8 111°,0.0
2,O1-P2-O3-H17 29°; O1-P2-O4-H18 34°; O1-P2-O5-C6 46°; P2-O5-C6-C7 -110°; O5-C6-C7-C8 73°,0.0
3,O1-P2-O3-H17 -59°; O1-P2-O4-H18 6°; O1-P2-O5-C6 -31°; P2-O5-C6-C7 -68°; O5-C6-C7-C8 -76°,0.1
4,O1-P2-O3-H17 17°; O1-P2-O4-H18 45°; O1-P2-O5-C6 33°; P2-O5-C6-C7 68°; O5-C6-C7-C8 76°,0.2
5,O1-P2-O3-H17 63°; O1-P2-O4-H18 25°; O1-P2-O5-C6 -29°; P2-O5-C6-C7 -69°; O5-C6-C7-C8 -75°,0.9

O=P(O)(O)OCc1ccc(Cl)cc1:

conformer,shape,ΔE (kJ/mol)
1,O1-P2-O3-H14 47°; O1-P2-O4-H15 -29°; O1-P2-O5-C6 -35°; P2-O5-C6-C7 -67°; O5-C6-C7-C8 98°,0.0
2,O1-P2-O3-H14 -35°; O1-P2-O4-H15 -29°; O1-P2-O5-C6 -45°; P2-O5-C6-C7 109°; O5-C6-C7-C8 -77°,0.3
3,O1-P2-O3-H14 -47°; O1-P2-O4-H15 -173°; O1-P2-O5-C6 33°; P2-O5-C6-C7 68°; O5-C6-C7-C8 79°,2.9
4,O1-P2-O3-H14 29°; O1-P2-O4-H15 28°; O1-P2-O5-C6 49°; P2-O5-C6-C7 -176°; O5-C6-C7-C8 -57°,3.3
5,O1-P2-O3-H14 22°; O1-P2-O4-H15 175°; O1-P2-O5-C6 52°; P2-O5-C6-C7 -164°; O5-C6-C7-C8 82°,6.2

O=[N+]([O-])COP(=O)(O)O:

conformer,shape,ΔE (kJ/mol)
1,O1-N2-C4-O5 -18°; N2-C4-O5-P6 82°; C4-O5-P6-O7 20°; O5-P6-O8-H12 -105°; O5-P6-O9-H13 51°; hydrogen bond O9-H···O1 2.06 Å,0.0
2,O1-N2-C4-O5 -165°; N2-C4-O5-P6 -82°; C4-O5-P6-O7 -18°; O5-P6-O8-H12 -80°; O5-P6-O9-H13 -55°; hydrogen bond O9-H···O3 2.08 Å,2.8
3,O1-N2-C4-O5 -10°; N2-C4-O5-P6 79°; C4-O5-P6-O7 130°; O5-P6-O8-H12 41°; O5-P6-O9-H13 138°; hydrogen bond O8-H···O1 2.01 Å,13.2

O=[N+]([O-])c1ccc(COP(=O)(O)O)cc1:

conformer,shape,ΔE (kJ/mol)
1,O1-N2-C4-C5 -180°; C6-C7-C8-O9 72°; C7-C8-O9-P10 -110°; C8-O9-P10-O11 46°; O9-P10-O12-H20 158°,0.0
2,O1-N2-C4-C5 -179°; C6-C7-C8-O9 104°; C7-C8-O9-P10 -71°; C8-O9-P10-O11 -26°; O9-P10-O12-H20 -107°,1.9
3,O1-N2-C4-C5 1°; C6-C7-C8-O9 -124°; C7-C8-O9-P10 176°; C8-O9-P10-O11 -48°; O9-P10-O12-H20 98°,3.2
4,O1-N2-C4-C5 180°; C6-C7-C8-O9 77°; C7-C8-O9-P10 69°; C8-O9-P10-O11 31°; O9-P10-O12-H20 62°,4.6
5,O1-N2-C4-C5 -1°; C6-C7-C8-O9 170°; C7-C8-O9-P10 165°; C8-O9-P10-O11 180°; O9-P10-O12-H20 166°,6.0